## Calculated acidities of NC(=O)CCc1cccc(Cl)c1 (gas phase, 298.15 K, machine-learned potential, ±2 kJ/mol)

ion formed: atom; deprotonation enthalpy (kJ/mol)
- [NH-]C(=O)CCc1cccc(Cl)c1: N; 1483
- NC(=O)[CH-]Cc1cccc(Cl)c1: C; 1534